**Calculated bond lengths and angles (isolated molecules, atoms numbered as in the SMILES, hydrogens last)**

C#C/C=C(/O)CCN:

bond: length (Å)
- C1#C2: 1.210
- C2-C3: 1.420
- C3=C4: 1.346
- C4-O5: 1.351
- C4-C6: 1.500
- C6-C7: 1.525
- C7-N8: 1.472

angle: value (degrees)
- C1-C2-C3: 178.8
- C2-C3-C4: 123.1
- C3-C4-O5: 119.1
- C3-C4-C6: 124.1
- O5-C4-C6: 116.8
- C4-C6-C7: 112.8
- C6-C7-N8: 109.7

C#C/C=C(\O)CCN:

bond: length (Å)
- C1#C2: 1.210
- C2-C3: 1.421
- C3=C4: 1.347
- C4-O5: 1.353
- C4-C6: 1.490
- C6-C7: 1.526
- C7-N8: 1.460

angle: value (degrees)
- C1-C2-C3: 175.8
- C2-C3-C4: 120.2
- C3-C4-O5: 122.5
- C3-C4-C6: 124.8
- O5-C4-C6: 112.7
- C4-C6-C7: 111.7
- C6-C7-N8: 109.7

C#C/C=C(/O)COC(F)(F)F:

bond: length (Å)
- C1#C2: 1.208
- C2-C3: 1.421
- C3=C4: 1.341
- C4-O5: 1.354
- C4-C6: 1.494
- C6-O7: 1.442
- O7-C8: 1.343
- C8-F9: 1.318
- C8-F10: 1.333
- C8-F11: 1.336

angle: value (degrees)
- C1-C2-C3: 179.1
- C2-C3-C4: 122.6
- C3-C4-O5: 120.1
- C3-C4-C6: 123.4
- O5-C4-C6: 116.3
- C4-C6-O7: 106.2
- C6-O7-C8: 114.9
- O7-C8-F9: 108.2
- O7-C8-F10: 112.2
- O7-C8-F11: 112.3
- F9-C8-F10: 108.7
- F9-C8-F11: 108.4
- F10-C8-F11: 106.9